Reaction thermochemistry (calculated, isolated molecules, 298.15 K, ±0.5 kcal/mol)

| reaction | heat of reaction (kcal/mol) | Gibbs energy of reaction (kcal/mol) | log10 K |
| --- | --- | --- | --- |
| O=[N+]([O-])OCCBr + C ⇌ CBr + CCO[N+](=O)[O-] | 1.6 | 0.3 | -0.2 |
| OB(O)CCBr ⇌ C=CB(O)O + Br | 17.5 | 6.7 | -4.9 |
| OB(O)CCF + ClCl ⇌ OB(O)CC(F)Cl + Cl | -31.1 | -30.4 | 22.3 |
| OCCBr ⇌ O=CCBr + [H][H] | 20.8 | 11.6 | -8.5 |
| OCCC1CCC1 ⇌ O=CCC1CCC1 + [H][H] | 16.3 | 7.8 | -5.7 |
| OCCCC1CO1 + ClCl ⇌ OCC(Cl)CC1CO1 + Cl | -30.5 | -30.3 | 22.2 |